Deprotonation enthalpies, computed (isolated molecules, 298.15 K, machine-learned potential, ±0.5 kcal/mol):

**N#CCC=CC(=O)O**

ion formed,atom,deprotonation enthalpy (kcal/mol)
N#C[CH-]C=CC(=O)O,C,333.0
N#CCC=CC(=O)[O-],O,334.3

**CC(C)CNCC=O**

ion formed,atom,deprotonation enthalpy (kcal/mol)
CC(C)CN[CH-]C=O,C,360.6
CC(C)C[N-]CC=O,N,375.8

**C=CCNC(=O)C(N)S**

ion formed,atom,deprotonation enthalpy (kcal/mol)
C=CCNC(=O)C(N)[S-],S,339.0
C=CC[N-]C(=O)C(N)S,N,348.8
C=CCNC(=O)[C-](N)S,C,363.5

**O=CC(=O)C1CCC1**

ion formed,atom,deprotonation enthalpy (kcal/mol)
O=CC(=O)[C-]1CCC1,C,354.1